**Conformers, calculated (isolated molecules, atoms numbered as in the SMILES, hydrogens last, machine-learned potential, ±0.1 kcal/mol)**

COc1cccc(-c2ccncc2)c1

conformer  shape                               energy above the lowest (kcal/mol)
1          C1-O2-C3-C4 -179°; C6-C7-C8-C9 40°  0.00
2          C1-O2-C3-C4 1°; C6-C7-C8-C9 143°    0.04

Cc1ccc(/C=C\C(=O)CC2CCC2)cc1

conformer  shape                                                                         energy above the lowest (kcal/mol)
1          C4-C5-C6-C7 145°; C6-C7-C8-O9 127°; C7-C8-C10-C11 170°; C8-C10-C11-C12 -177°  0.00
2          C4-C5-C6-C7 148°; C6-C7-C8-O9 124°; C7-C8-C10-C11 170°; C8-C10-C11-C12 -75°   0.04
3          C4-C5-C6-C7 148°; C6-C7-C8-O9 125°; C7-C8-C10-C11 167°; C8-C10-C11-C12 71°    0.64
4          C4-C5-C6-C7 145°; C6-C7-C8-O9 129°; C7-C8-C10-C11 156°; C8-C10-C11-C12 178°   0.67
5          C4-C5-C6-C7 -35°; C6-C7-C8-O9 137°; C7-C8-C10-C11 -101°; C8-C10-C11-C12 173°  0.78

C[C@@]12C[C@@H]3CNC[C@@H]3C[C@@H]1C[C@H]2S(N)(=O)=O

conformer  shape                                        energy above the lowest (kcal/mol)
1          C11-C12-S13-N14 -75°; C12-S13-N14-H35 122°   0.00
2          C11-C12-S13-N14 -75°; C12-S13-N14-H35 -113°  0.48
3          C11-C12-S13-N14 167°; C12-S13-N14-H35 114°   0.69
4          C11-C12-S13-N14 45°; C12-S13-N14-H35 -122°   0.97
5          C11-C12-S13-N14 45°; C12-S13-N14-H35 -122°   1.33

C[C@@]12C[C@@H]3CNC[C@H]3C[C@@H]1C[C@@H]2S(N)(=O)=O

conformer  shape                                         energy above the lowest (kcal/mol)
1          C11-C12-S13-N14 83°; C12-S13-N14-H35 112°     0.00
2          C11-C12-S13-N14 -160°; C12-S13-N14-H35 -119°  0.65
3          C11-C12-S13-N14 -39°; C12-S13-N14-H35 118°    1.27
4          C11-C12-S13-N14 81°; C12-S13-N14-H35 -69°     1.44
5          C11-C12-S13-N14 -159°; C12-S13-N14-H35 67°    2.27

C[C@@]12C[C@@H]3CNC[C@H]3C[C@H]1C[C@H]2S(N)(=O)=O

conformer  shape                                                                                                                                              energy above the lowest (kcal/mol)
1          C11-C12-S13-N14 -81°; C12-S13-N14-H35 123°; C1 on C2 axial; C12 on C2 equatorial; C5 on C4 equatorial; C7 on C8 equatorial; C11 on C10 equatorial  0.00
2          C11-C12-S13-N14 162°; C12-S13-N14-H35 115°; C1 on C2 axial; C12 on C2 equatorial; C5 on C4 equatorial; C7 on C8 equatorial; C11 on C10 equatorial  0.73
3          C11-C12-S13-N14 39°; C12-S13-N14-H35 114°; C1 on C2 axial; C12 on C2 equatorial; C5 on C4 equatorial; C7 on C8 equatorial; C11 on C10 equatorial   1.03
4          C11-C12-S13-N14 -80°; C12-S13-N14-H35 70°; C1 on C2 axial; C12 on C2 equatorial; C5 on C4 equatorial; C7 on C8 equatorial; C11 on C10 equatorial   1.26

C[C@@]12C[C@H]3CNC[C@@H]3C[C@@H]1C[C@@H]2S(N)(=O)=O

conformer  shape                                       energy above the lowest (kcal/mol)
1          C11-C12-S13-N14 77°; C12-S13-N14-H35 107°   0.00
2          C11-C12-S13-N14 77°; C12-S13-N14-H35 -127°  0.51
3          C11-C12-S13-N14 76°; C12-S13-N14-H35 -70°   1.11
4          C11-C12-S13-N14 74°; C12-S13-N14-H35 -122°  1.27
5          C11-C12-S13-N14 77°; C12-S13-N14-H35 65°    1.70